**Isomers (computed, gas phase, 298.15 K)**

C4H4BNO2 (±0.4 kcal/mol)

isomer: enthalpy above the lowest of these (kcal/mol)
N#CC=C=CB(O)O: 0.0
N#CCC#CB(O)O: 0.3

C8H8Cl2O (±0.5 kcal/mol)

COc1ccc(C(Cl)Cl)cc1: 11.2
OC[C@H](Cl)c1ccc(Cl)cc1: 0.0
CCOc1ccc(Cl)c(Cl)c1: 7.7

C8H16N2O (±0.2 kcal/mol)

CC(=O)N/C=N\CC(C)(C)C: 2.8
CC(=O)N/C=N/CC(C)(C)C: 0.0

C11H19ClN2O2S (±0.3 kcal/mol)

N[C@]1(CC[C@H]2CCC[C@H](S)C2)[C@@H](Cl)[C@H]1[N+](=O)[O-]: 4.9
N[C@]1(CC[C@H]2CCC[C@H](S)C2)[C@H]([N+](=O)[O-])[C@H]1Cl: 0.4
N[C@]1(CC[C@H]2CCC[C@H](S)C2)[C@H](Cl)[C@@H]1[N+](=O)[O-]: 6.0
N[C@]1(CC[C@H]2CCC[C@H](S)C2)[C@@H](Cl)[C@@H]1[N+](=O)[O-]: 0.0